Vibrations of CSc1ccc([N+](=O)[O-])nc1, C6H6N2O2S, computed (isolated molecules, harmonic)

Frequencies (harmonic, cm-1): 33, 56, 87, 157, 239, 248, 289, 313, 370, 418, 480, 519, 540, 636, 695, 741, 767, 780, 862, 870, 929, 977, 993, 996, 1034, 1120, 1143, 1184, 1284, 1341, 1362, 1380, 1398, 1479, 1489, 1498, 1595, 1609, 1638, 3051, 3145, 3154, 3194, 3212, 3249
Zero-point energy: 75.1 kcal/mol
Entropy at 298.15 K (vibrations below 60 cm^-1 counted as 60): 418.4 J/(mol K)
Rotational constants (GHz): 3.147, 0.477, 0.415